**Conformers (calculated, isolated molecules, atoms numbered as in the SMILES, hydrogens last, from a machine-learned potential, ±0.1 kcal/mol)**

**[SiH3][C@@H]1CC[C@@H]1[C@H]1CO1**

conformer: shape, relative energy (kcal/mol)
1: C4-C5-C6-C7 -145°, 0.00
2: C4-C5-C6-C7 105°, 1.47
3: C4-C5-C6-C7 -20°, 1.82
4: C4-C5-C6-C7 -19°, 2.15
5: C4-C5-C6-C7 -168°, 3.31

**[SiH3][C@@H]1CC[C@H]1[C@@H]1CO1**

1: C4-C5-C6-C7 133°, 0.00
2: C4-C5-C6-C7 -103°, 0.92
3: C4-C5-C6-C7 26°, 1.88

**O[C@@H](F)CCCl**

1: H7-O1-C2-F3 71°; O1-C2-C4-C5 62°; C2-C4-C5-Cl6 65°, 0.00
2: H7-O1-C2-F3 70°; O1-C2-C4-C5 -178°; C2-C4-C5-Cl6 -66°, 0.10
3: H7-O1-C2-F3 -78°; O1-C2-C4-C5 -73°; C2-C4-C5-Cl6 68°, 0.53
4: H7-O1-C2-F3 66°; O1-C2-C4-C5 -56°; C2-C4-C5-Cl6 -178°, 0.81
5: H7-O1-C2-F3 67°; O1-C2-C4-C5 62°; C2-C4-C5-Cl6 177°, 1.19

**CC(=O)CC(=O)C[C@@H](O)c1ccc(F)cc1**

1: C1-C2-C4-C5 -92°; C2-C4-C5-O6 89°; C4-C5-C7-C8 165°; C5-C7-C8-O9 62°; C7-C8-O9-H25 -61°; hydrogen bond O9-H···O6 2.07 Å, 0.00
2: C1-C2-C4-C5 -168°; C2-C4-C5-O6 100°; C4-C5-C7-C8 165°; C5-C7-C8-O9 63°; C7-C8-O9-H25 -61°; hydrogen bond O9-H···O6 2.05 Å, 0.28
3: C1-C2-C4-C5 -80°; C2-C4-C5-O6 108°; C4-C5-C7-C8 141°; C5-C7-C8-O9 178°; C7-C8-O9-H25 177°, 0.55
4: C1-C2-C4-C5 -79°; C2-C4-C5-O6 80°; C4-C5-C7-C8 60°; C5-C7-C8-O9 -73°; C7-C8-O9-H25 86°; hydrogen bond O9-H···O3 1.89 Å, 0.63
5: C1-C2-C4-C5 159°; C2-C4-C5-O6 -105°; C4-C5-C7-C8 -174°; C5-C7-C8-O9 -61°; C7-C8-O9-H25 66°; hydrogen bond O9-H···O6 2.11 Å, 1.63

**CCOC(=N)C[C@@H]1CO1**

1: C1-C2-O3-C4 83°; C2-O3-C4-N5 -2°; O3-C4-C6-C7 160°; C4-C6-C7-C8 143°, 0.00
2: C1-C2-O3-C4 178°; C2-O3-C4-N5 -1°; O3-C4-C6-C7 -66°; C4-C6-C7-C8 -93°, 0.23
3: C1-C2-O3-C4 -178°; C2-O3-C4-N5 1°; O3-C4-C6-C7 74°; C4-C6-C7-C8 -92°, 0.25
4: C1-C2-O3-C4 83°; C2-O3-C4-N5 2°; O3-C4-C6-C7 76°; C4-C6-C7-C8 -91°, 0.67
5: C1-C2-O3-C4 -82°; C2-O3-C4-N5 0°; O3-C4-C6-C7 73°; C4-C6-C7-C8 -93°, 0.74

**CS[C@@H]1CS[C@@H](/C=N/O)[C@H]2S[C@@H](CNC3CCCCC3)N[C@H]21**

1: C1-S2-C3-C4 -160°; S5-C6-C7-N8 -121°; C7-N8-O9-H31 -178°; S11-C12-C13-N14 173°; C12-C13-N14-C15 -175°, 0.00
2: C1-S2-C3-C4 -79°; S5-C6-C7-N8 -104°; C7-N8-O9-H31 -179°; S11-C12-C13-N14 63°; C12-C13-N14-C15 76°, 0.62
3: C1-S2-C3-C4 75°; S5-C6-C7-N8 -120°; C7-N8-O9-H31 -180°; S11-C12-C13-N14 -56°; C12-C13-N14-C15 -52°; S2 on C3 equatorial; C7 on C6 equatorial; S11 on C10 axial; N21 on C22 equatorial; N14 on C15 axial, 0.64
4: C1-S2-C3-C4 -79°; S5-C6-C7-N8 1°; C7-N8-O9-H31 178°; S11-C12-C13-N14 -176°; C12-C13-N14-C15 -161°, 1.11
5: C1-S2-C3-C4 55°; S5-C6-C7-N8 2°; C7-N8-O9-H31 179°; S11-C12-C13-N14 -177°; C12-C13-N14-C15 -162°, 1.97